A distorted molecule, calculated positions (Å) and forces (eV/Å, ±0.009). Atoms in the order of the SMILES, hydrogens last

C=[O+][O-]

Energy above the relaxed shape: 0.050 eV

atom	x (Å)	y (Å)	z (Å)	Fx (eV/Å)	Fy (eV/Å)	Fz (eV/Å)
C1	0.067	-0.150	-0.494	-0.450	0.542	1.417
O2	-0.645	0.115	0.527	0.318	0.080	0.494
O3	-0.021	0.507	1.675	-0.235	-0.218	-0.744
H4	-0.499	-0.423	-1.328	-0.565	-0.415	-1.153
H5	1.112	-0.018	-0.423	0.932	0.011	-0.013